Heats of reaction (computed, isolated molecules, 298.15 K, machine-learned potential, ±0.6 kcal/mol):

reaction: type; heat of reaction (kcal/mol); Gibbs energy of reaction (kcal/mol)
CC(C)CC#CCN(C)C + C (methane) → CCC (propane) + CCC#CCN(C)C: exchange of groups with methane; 5.2; 3.0
CC(C)CC#CCN(C)C + [H][H] (hydrogen) → CC(C)CC=CCN(C)C: hydrogenation of the C#C bond to C=C; -39.1; -30.0
CC(C)CC#CCO + [H][H] (hydrogen) → CC(C)CC=CCO: hydrogenation of the C#C bond to C=C; -40.3; -30.9
CC(C)CC#CCO + C (methane) → CC (ethane) + CCCC#CCO: exchange of groups with methane; 4.7; 3.7
CC(C)CC#CCS(C)(=O)=O + ClCl (chlorine) → CC(C)C(Cl)C#CCS(C)(=O)=O + Cl (hydrogen chloride): chlorination of a saturated carbon; -27.7; -26.9
CC(C)CC#CCS(C)(=O)=O + ClCl (chlorine) → CC(C)CC#CCS(=O)(=O)CCl + Cl (hydrogen chloride): chlorination of a saturated carbon; -23.1; -22.2
CCC#CCC#N + [H][H] (hydrogen) → CCC=CCC#N: hydrogenation of the C#C bond to C=C; -42.3; -32.8
CCC#CCC#N + C (methane) → CC#CCC + CC#N (acetonitrile): exchange of groups with methane; -2.7; -4.0
CCC#CCC1CC1 + C (methane) → CC#CCC + CC1CC1 (methylcyclopropane): exchange of groups with methane; 2.5; 0.1
CCC#CCC1CC1 + C (methane) → C#CCC1CC1 (propargylcyclopropane) + CCC (propane): exchange of groups with methane; 6.4; 5.6
CCC#CCC=O + [H][H] (hydrogen) → CCC#CCCO: hydrogenation of the C=O bond; -19.2; -10.0
CCC#CCC=O + NO (hydroxylamine) → CCC#CCC=NO + O (water): oxime formation; -12.7; -11.0
CCC#CCCN + ClCl (chlorine) → CCC#CC(Cl)CN + Cl (hydrogen chloride): chlorination of a saturated carbon; -28.7; -28.1
CCC#CCCN + [H][H] (hydrogen) → CCC=CCCN: hydrogenation of the C#C bond to C=C; -38.3; -28.9
CCC#CC[N+](=O)[O-] + C (methane) → CC (ethane) + CC#CC[N+](=O)[O-]: exchange of groups with methane; 2.2; 1.1
CCC#CC[N+](=O)[O-] + 3 [H][H] (hydrogen) → CCC#CCN + 2 O (water): reduction of the nitro group with hydrogen; -106.5; -103.0